**Geometry and vibrations, calculated (isolated molecules, Å, at the energy minimum)**

O=C(O)CCC(=O)C(=O)C[C@H]1CO1, C8H10O5:

23
O=C(O)CCC(=O)C(=O)C[C@H]1CO1
C 0.7289 -0.8866 -0.7990
O 1.9263 -0.7265 -0.8624
H 1.3796 1.6649 -0.0737
H -0.8497 -3.7535 0.1494
H 1.0697 -3.9693 1.7322
O -1.8090 4.1046 -0.2869
H -0.9443 -1.9777 -1.5438
C -0.1737 0.2487 -0.3039
H -1.3645 2.1432 1.2332
O -0.2819 3.0831 -1.5676
H 0.6420 -2.7313 -1.8602
O -1.3574 0.2229 -0.5504
C 0.4990 1.3408 0.4792
C -0.0916 -2.9804 0.1452
C -0.4456 2.4882 0.7626
H 0.0113 3.2096 1.4407
C -0.8119 3.2239 -0.4968
O -0.0531 -2.2037 1.3524
H -1.9693 4.5390 -1.1338
H 1.9673 -2.6337 0.8364
H 0.8612 0.8907 1.4063
C 0.0419 -2.1858 -1.1345
C 1.0251 -3.1111 1.0757

Frequencies (harmonic, cm-1): 22, 29, 50, 56, 93, 96, 140, 190, 246, 297, 299, 352, 390, 474, 484, 511, 545, 596, 616, 654, 736, 762, 789, 829, 868, 904, 944, 966, 991, 1024, 1074, 1088, 1104, 1162, 1168, 1170, 1203, 1213, 1254, 1279, 1294, 1323, 1342, 1407, 1435, 1438, 1447, 1463, 1478, 1533, 1766, 1773, 1819, 3058, 3073, 3080, 3113, 3118, 3126, 3141, 3157, 3217, 3774
Zero-point energy: 111.6 kcal/mol
Entropy at 298.15 K (vibrations below 60 cm^-1 counted as 60): 484.8 J/(mol K)
Rotational constants (GHz): 1.949, 0.393, 0.382

O=CCC(=O)C(=O)CC1CC1, C8H10O3:

21
O=CCC(=O)C(=O)CC1CC1
C 1.7401 -0.4833 2.0506
H 0.5476 1.3055 -1.6764
C -0.6066 -1.1233 -1.0115
H 1.6995 -1.4462 2.5632
O -0.4361 -2.0360 1.2065
C 1.3746 -0.6522 0.5972
O -0.0800 1.0654 2.1674
C -1.2769 0.2330 -1.0297
C 0.7874 0.4568 2.7440
O 2.0945 -0.3196 -0.3141
H -0.7053 2.3700 -0.8910
H 2.7544 -0.0915 2.1272
H -1.1894 0.3935 -3.2376
H -2.0276 0.3728 -0.2640
H -1.3303 -1.9204 -1.1742
C -0.4894 1.4513 -1.4135
H 0.1593 -1.1570 -1.7873
C -1.5315 0.9036 -2.3491
H -2.4529 1.4525 -2.4650
H 0.9353 0.5724 3.8300
C 0.0334 -1.3474 0.3272

Frequencies (harmonic, cm-1): 34, 44, 74, 88, 104, 137, 147, 231, 298, 326, 384, 439, 513, 538, 618, 720, 732, 776, 810, 840, 852, 912, 923, 948, 997, 1024, 1055, 1079, 1087, 1136, 1152, 1204, 1212, 1230, 1257, 1302, 1322, 1343, 1414, 1416, 1435, 1468, 1479, 1520, 1759, 1767, 1783, 2959, 3058, 3060, 3116, 3120, 3145, 3153, 3171, 3233, 3248
Zero-point energy: 104.6 kcal/mol
Entropy at 298.15 K (vibrations below 60 cm^-1 counted as 60): 448.9 J/(mol K)
Rotational constants (GHz): 1.664, 0.809, 0.756

O=CCC(=O)C(=O)CCO, C6H8O4:

18
O=CCC(=O)C(=O)CCO
H 1.5282 -0.8368 -2.2080
C 0.4098 1.3233 1.2906
C -0.9647 0.8018 1.7246
H 0.3910 2.4073 1.2081
H -1.9918 0.6125 0.0911
C 0.8070 0.7624 -0.0385
H -0.7241 -1.6595 -2.9712
H 1.2014 -2.4099 -1.4592
C 1.0493 -0.7512 -0.1157
O 1.3652 -1.3820 0.8647
O -1.4215 -0.8053 -1.2967
C -0.5246 -1.2679 -1.9624
H -1.1986 1.2258 2.6987
O -1.9926 1.2056 0.8480
H 1.1470 1.0137 2.0341
O 0.9553 1.4078 -1.0527
H -0.9355 -0.2847 1.8315
C 0.8994 -1.3628 -1.4869

Frequencies (harmonic, cm-1): 56, 71, 85, 120, 127, 161, 184, 262, 356, 366, 465, 482, 507, 533, 632, 680, 726, 816, 892, 910, 946, 1006, 1043, 1089, 1117, 1194, 1221, 1235, 1313, 1334, 1356, 1409, 1416, 1430, 1434, 1457, 1517, 1760, 1764, 1781, 2982, 3044, 3059, 3059, 3112, 3116, 3139, 3808
Zero-point energy: 86.6 kcal/mol
Entropy at 298.15 K (vibrations below 60 cm^-1 counted as 60): 428.2 J/(mol K)
Rotational constants (GHz): 1.707, 1.162, 0.974

O=CCC(=O)C(=O)CO, C5H6O4:

15
O=CCC(=O)C(=O)CO
H -0.0963 -2.1809 -0.8621
H -0.0112 2.2091 0.6929
O 2.1838 0.0354 0.6399
H 2.4187 1.9141 1.3150
H -1.6481 -1.5693 -1.4141
C 1.8510 1.1931 0.7065
O -1.7021 -2.5849 0.3775
C -0.7225 -0.4185 0.1049
O -0.9983 -0.1674 1.2575
C 0.6581 1.7448 -0.0338
C -1.0414 -1.7440 -0.5228
H -1.7273 -2.1200 1.2223
H 0.9861 2.5039 -0.7435
C -0.0466 0.6351 -0.7687
O -0.1037 0.5494 -1.9715

Frequencies (harmonic, cm-1): 37, 71, 106, 118, 143, 188, 291, 330, 342, 393, 522, 553, 589, 725, 790, 835, 904, 974, 1013, 1063, 1141, 1204, 1248, 1275, 1320, 1344, 1412, 1437, 1459, 1484, 1763, 1767, 1786, 2973, 3023, 3061, 3069, 3120, 3756
Zero-point energy: 68.1 kcal/mol
Entropy at 298.15 K (vibrations below 60 cm^-1 counted as 60): 408.1 J/(mol K)
Rotational constants (GHz): 2.621, 1.152, 0.991